Computed isomers (isolated molecules, 298.15 K, ±0.9 kJ/mol):

C12H14N4O:

isomer: relative enthalpy (kJ/mol)
N#C[C@H]1C[C@@H]2CCC[C@]21NC(=O)c1ncc[nH]1: 106
N#C[C@H]1C[C@H]2CCC[C@]21NC(=O)c1ncc[nH]1: 0
N#C[C@H]1C[C@H]2CCC[C@@]21NC(=O)c1ncc[nH]1: 110
N#C[C@H]1C[C@@H]2CCC[C@@]21NC(=O)c1ncc[nH]1: 10

C3H8N2:

N/C=C/CN: 7
N/C=C\CN: 0